## Electron affinities of radicals (calculated, gas phase, 298.15 K, machine-learned potential, ±0.02 eV)

| radical | anion | electron affinity (eV) |
| --- | --- | --- |
| CCc1cc(C[O])no1 | CCc1cc(C[O-])no1 | 2.250 |
| CC(C)c1ccc2ccc(C([O])=O)nc2c1 | CC(C)c1ccc2ccc(C(=O)[O-])nc2c1 | 3.599 |